Calculated enthalpies of isomers (isolated molecules, 298.15 K, ±0.3 kcal/mol)

C16H24N4O2S2:

isomer                                                       ΔH relative to the lowest isomer listed (kcal/mol)
ON[C@@H]1CC[C@@H]2SCC[C@@H](S[C@@H]3Cc4cnnnc4CO3)C[C@@H]2C1  0.0
ON[C@@H]1CC[C@@H]2SCC[C@@H](S[C@@H]3Cc4cnnnc4CO3)C[C@H]2C1   0.8
ON[C@@H]1CC[C@@H]2SCC[C@H](S[C@H]3Cc4cnnnc4CO3)C[C@H]2C1     2.2
ON[C@@H]1CC[C@@H]2SCC[C@H](S[C@H]3Cc4cnnnc4CO3)C[C@@H]2C1    4.6

C13H13NO:

isomer                               ΔH relative to the lowest isomer listed (kcal/mol)
CC#C[C@@H]1NC(=O)[C@H]1c1ccc(C)cc1   0.0
CC#C[C@@H]1NC(=O)[C@@H]1c1ccc(C)cc1  0.2

C6H6Cl2S:

isomer                ΔH relative to the lowest isomer listed (kcal/mol)
ClC[C@@H](Cl)c1cccs1  0.0
ClC(Cl)Cc1cccs1       1.1
CCc1csc(Cl)c1Cl       3.2